Acidities, computed (isolated molecules, 298.15 K, machine-learned potential, ±0.5 kcal/mol)

NC(=O)c1ccc(S)cn1

| ion formed | atom | deprotonation enthalpy (kcal/mol) |
| --- | --- | --- |
| NC(=O)c1ccc([S-])cn1 | S | 326.6 |
| [NH-]C(=O)c1ccc(S)cn1 | N | 359.5 |

CCN1CCN(CN)CC1

| ion formed | atom | deprotonation enthalpy (kcal/mol) |
| --- | --- | --- |
| CCN1CCN(C[NH-])CC1 | N | 389.4 |

O=CCC=NO

| ion formed | atom | deprotonation enthalpy (kcal/mol) |
| --- | --- | --- |
| O=C[CH-]C=NO | C | 342.7 |
| O=CCC=N[O-] | O | 352.9 |